## Calculated bond lengths and angles of COC(=O)[C@@H]1CCC[C@@H](CN[C@H]2Cc3nccnc3CS2)C1 (isolated molecules, atoms numbered as in the SMILES, hydrogens last)

bond     length (Å)
C1-O2    1.431
O2-C3    1.344
C3=O4    1.206
C3-C5    1.516
C5-C6    1.533
C6-C7    1.524
C7-C8    1.525
C8-C9    1.527
C9-C10   1.520
C10-N11  1.456
N11-C12  1.447
C12-C13  1.518
C13-C14  1.507
C14:N15  1.335
N15:C16  1.332
C16:C17  1.386
C17:N18  1.332
N18:C19  1.334
C19-C20  1.502
C20-S21  1.800
C9-C22   1.528
C22-C5   1.527
S21-C12  1.819
C19:C14  1.404

angle       value (degrees)
C1-O2-C3    114.4
O2-C3-O4    122.7
O2-C3-C5    111.6
O4-C3-C5    125.7
C3-C5-C6    112.1
C3-C5-C22   110.8
C6-C5-C22   111.0
C5-C6-C7    111.1
C6-C7-C8    111.0
C7-C8-C9    111.3
C8-C9-C10   111.9
C8-C9-C22   110.5
C10-C9-C22  109.9
C9-C10-N11  111.0